Geometry, computed (gas phase, Å, at the energy minimum)

**BrCSSCc1ccco1, C6H7BrOS2**

Rotational constants (GHz): 0.961, 0.483, 0.355

17
BrCSSCc1ccco1 C6H7BrOS2
S 2.251 -0.708 -1.127
H -1.491 1.070 -1.340
C -0.992 1.083 -0.387
H 2.308 1.630 -0.834
C 0.016 -2.271 0.010
H 0.722 -2.852 0.593
C -1.588 1.086 0.915
H 1.171 1.202 -2.129
C -0.559 1.081 1.797
H -0.505 1.094 2.870
C 0.352 1.079 -0.191
C 1.491 0.966 -1.118
S 0.686 -1.893 -1.628
H -0.303 -1.374 0.528
Br -1.558 -3.363 -0.261
H -2.635 1.092 1.159
O 0.634 1.077 1.143

**C=C(C)[C@](C)(N)O, C5H11NO**

Rotational constants (GHz): 3.322, 2.371, 1.948

18
C=C(C)[C@](C)(N)O C5H11NO
H 0.962 -1.237 2.154
H -2.391 0.771 -1.456
H 0.591 0.488 2.026
H -2.098 -0.990 -0.972
C 0.284 -0.506 1.714
H 2.292 -1.113 0.133
H 0.802 1.938 -1.032
O -0.102 -1.965 -0.060
H -0.884 2.465 -0.885
H 0.099 2.156 0.551
C -0.118 1.818 -0.463
C -0.579 0.390 -0.466
H -0.724 -0.708 2.066
C 0.332 -0.631 0.200
H 1.750 -0.444 -1.254
H -0.160 -2.070 -1.013
N 1.691 -0.391 -0.244
C -1.748 0.031 -1.000